Enthalpies of isomers, calculated (isolated molecules, 298.15 K)

**C4H8FNO (±0.17 kcal/mol)**

isomer	enthalpy above the lowest of these (kcal/mol)
OCC[N@]1C[C@@H]1F	1.9
OCC[N@]1C[C@H]1F	0.0

**C11H6BrF3N2 (±0.7 kcal/mol)**

isomer	enthalpy above the lowest of these (kcal/mol)
FC(F)(F)c1ccc(-c2ccnc(Br)n2)cc1	2.9
FC(F)(F)c1ccc(-c2nccc(Br)n2)cc1	0.0